Computed enthalpies of isomers (isolated molecules, 298.15 K, machine-learned potential, ±1.3 kJ/mol):

C17H24N4

{"isomer": "C[C@H]1C[C@H](/C=N\\c2ccncn2)[C@H]2C[C@H]3CNCC[C@@H]3[C@@H]21", "delta_h_relative_to_the_lowest_isomer_listed_kj_per_mol": 71}
{"isomer": "C[C@H]1C[C@H](/C=N/c2ccncn2)[C@@H]2C[C@H]3CNCC[C@H]3[C@H]21", "delta_h_relative_to_the_lowest_isomer_listed_kj_per_mol": 50}
{"isomer": "C[C@H]1C[C@H](/C=N\\c2ccncn2)[C@H]2C[C@@H]3CNCC[C@H]3[C@H]21", "delta_h_relative_to_the_lowest_isomer_listed_kj_per_mol": 28}
{"isomer": "C[C@H]1C[C@H](/C=N/c2ccncn2)[C@@H]2C[C@H]3CNCC[C@H]3[C@@H]21", "delta_h_relative_to_the_lowest_isomer_listed_kj_per_mol": 0}

C15H21FN4O2

{"isomer": "Fc1nccnc1CO/C=N\\[C@H]1CC[C@H]2CNCO[C@H]2CC1", "delta_h_relative_to_the_lowest_isomer_listed_kj_per_mol": 38}
{"isomer": "Fc1nccnc1CO/C=N\\[C@H]1CC[C@H]2CNCO[C@@H]2CC1", "delta_h_relative_to_the_lowest_isomer_listed_kj_per_mol": 25}
{"isomer": "Fc1nccnc1CO/C=N/[C@H]1CC[C@@H]2CNCO[C@@H]2CC1", "delta_h_relative_to_the_lowest_isomer_listed_kj_per_mol": 9}
{"isomer": "Fc1nccnc1CO/C=N/[C@H]1CC[C@H]2CNCO[C@H]2CC1", "delta_h_relative_to_the_lowest_isomer_listed_kj_per_mol": 0}

C10H14NOP

{"isomer": "CP(C)C/C(=N\\O)c1ccccc1", "delta_h_relative_to_the_lowest_isomer_listed_kj_per_mol": 119}
{"isomer": "CP(C)[C@H]1O[C@@H]1c1ccc(N)cc1", "delta_h_relative_to_the_lowest_isomer_listed_kj_per_mol": 85}
{"isomer": "CP(C)C(=N)COc1ccccc1", "delta_h_relative_to_the_lowest_isomer_listed_kj_per_mol": 71}
{"isomer": "CP(C)[C@H](O)/C=C/c1ccncc1", "delta_h_relative_to_the_lowest_isomer_listed_kj_per_mol": 65}
{"isomer": "CP(C)C/C(O)=C/c1ccncc1", "delta_h_relative_to_the_lowest_isomer_listed_kj_per_mol": 30}
{"isomer": "CP(C)CC(=O)Cc1ccncc1", "delta_h_relative_to_the_lowest_isomer_listed_kj_per_mol": 0}